Conformers (calculated, gas phase, atoms numbered as in the SMILES, hydrogens last, ±0.1 kcal/mol)

**C(=N/O/C=N\[C@@H]1OCN[C@@H]2CCC[C@@H]12)/c1ncn[nH]1**

conformer: shape | relative energy (kcal/mol)
1: C1-N2-O3-C4 180°; N2-O3-C4-N5 177°; C4-N5-C6-O7 42°; N2-C1-C15-N16 172°; N5 on C6 equatorial; C11 on C10 equatorial; C13 on C14 equatorial; hydrogen bond N19-H···O7 1.85 Å | 0.00
2: C1-N2-O3-C4 -165°; N2-O3-C4-N5 -178°; C4-N5-C6-O7 -46°; N2-C1-C15-N16 -177°; N5 on C6 equatorial; C11 on C10 equatorial; C13 on C14 equatorial; hydrogen bond N19-H···O7 1.87 Å | 1.19
3: C1-N2-O3-C4 -166°; N2-O3-C4-N5 -177°; C4-N5-C6-O7 -49°; N2-C1-C15-N16 -177°; N5 on C6 equatorial; C11 on C10 equatorial; C13 on C14 equatorial; hydrogen bond N19-H···O7 1.88 Å | 4.32

**CCOCc1ccc(N(O)[Si](C)(C)C)cn1**

1: C1-C2-O3-C4 178°; C2-O3-C4-C5 179°; O3-C4-C5-C6 -6°; C7-C8-N9-O10 18°; C8-N9-O10-H26 105° | 0.00
2: C1-C2-O3-C4 -178°; C2-O3-C4-C5 74°; O3-C4-C5-C6 30°; C7-C8-N9-O10 162°; C8-N9-O10-H26 -104° | 0.54
3: C1-C2-O3-C4 -177°; C2-O3-C4-C5 74°; O3-C4-C5-C6 32°; C7-C8-N9-O10 162°; C8-N9-O10-H26 -105° | 0.55
4: C1-C2-O3-C4 70°; C2-O3-C4-C5 168°; O3-C4-C5-C6 -5°; C7-C8-N9-O10 19°; C8-N9-O10-H26 105° | 1.22

**O=C(O)[C@@H]1CC[C@@H](OC(F)(F)F)C1=O**

1: O1-C2-O3-H15 3°; O1-C2-C4-C5 33°; C6-C7-O8-C9 -95°; C7-O8-C9-F10 -63° | 0.00
2: O1-C2-O3-H15 172°; O1-C2-C4-C5 -20°; C6-C7-O8-C9 -99°; C7-O8-C9-F10 -63°; hydrogen bond O3-H···O14 1.91 Å | 0.09
3: O1-C2-O3-H15 3°; O1-C2-C4-C5 33°; C6-C7-O8-C9 -131°; C7-O8-C9-F10 -56° | 0.12
4: O1-C2-O3-H15 -2°; O1-C2-C4-C5 -114°; C6-C7-O8-C9 -134°; C7-O8-C9-F10 63° | 0.99
5: O1-C2-O3-H15 171°; O1-C2-C4-C5 -21°; C6-C7-O8-C9 48°; C7-O8-C9-F10 41°; hydrogen bond O3-H···O14 1.90 Å | 1.36

**O=C(O)[C@@H]1CC[C@H](OC(F)(F)F)C1=O**

1: O1-C2-O3-H15 171°; O1-C2-C4-C5 -19°; C6-C7-O8-C9 99°; C7-O8-C9-F10 -177°; hydrogen bond O3-H···O14 1.92 Å | 0.00
2: O1-C2-O3-H15 3°; O1-C2-C4-C5 20°; C6-C7-O8-C9 98°; C7-O8-C9-F10 -178° | 0.06
3: O1-C2-O3-H15 3°; O1-C2-C4-C5 23°; C6-C7-O8-C9 110°; C7-O8-C9-F10 -177° | 0.13
4: O1-C2-O3-H15 -1°; O1-C2-C4-C5 -126°; C6-C7-O8-C9 118°; C7-O8-C9-F10 -179° | 1.16
5: O1-C2-O3-H15 171°; O1-C2-C4-C5 -19°; C6-C7-O8-C9 -44°; C7-O8-C9-F10 -164°; hydrogen bond O3-H···O14 1.94 Å | 1.50

**CC(=O)c1nc(Cc2ncno2)nc([C@@H](Cl)C(F)(F)F)c1N(C)C**

1: C1-C2-C4-N5 33°; N5-C6-C7-C8 -15°; C6-C7-C8-N9 108°; N13-C14-C15-Cl16 -62°; C14-C15-C17-F18 170° | 0.00
2: C1-C2-C4-N5 40°; N5-C6-C7-C8 4°; C6-C7-C8-N9 97°; N13-C14-C15-Cl16 -62°; C14-C15-C17-F18 53° | 0.06
3: C1-C2-C4-N5 -40°; N5-C6-C7-C8 140°; C6-C7-C8-N9 122°; N13-C14-C15-Cl16 -74°; C14-C15-C17-F18 51° | 0.38
4: C1-C2-C4-N5 38°; N5-C6-C7-C8 116°; C6-C7-C8-N9 -32°; N13-C14-C15-Cl16 -62°; C14-C15-C17-F18 -67° | 0.82
5: C1-C2-C4-N5 -38°; N5-C6-C7-C8 -90°; C6-C7-C8-N9 -116°; N13-C14-C15-Cl16 -72°; C14-C15-C17-F18 50° | 1.34

**C=Cc1ccnc(N(C)C)n1**

1: C1-C2-C3-C4 178°; N6-C7-N8-C9 -13° | 0.00
2: C1-C2-C3-C4 0°; N6-C7-N8-C9 -168° | 0.65